Interaction energies of CC(C)CP and Cl (hydrogen chloride), P···H, calculated (isolated molecules, molecules kept rigid in the shapes that they have in contact, zero with the same shapes far apart, from a machine-learned potential, ±0.004 eV)

| distance (Å) | interaction energy (eV) |
| --- | --- |
| 2.05 | -0.115 |
| 2.25 | -0.195 |
| 2.45 | -0.214 |
| 2.65 | -0.203 |
| 2.85 | -0.180 |
| 3.15 | -0.141 |
| 3.45 | -0.106 |
| 3.95 | -0.066 |
| 4.45 | -0.042 |
| 5.45 | -0.019 |
| 6.45 | -0.008 |
| 8.45 | -0.003 |